Calculated enthalpies of isomers (gas phase, 298.15 K)

C7H12FP (±1.7 kJ/mol)

isomer: ΔH relative to the lowest isomer listed (kJ/mol)
CP(C)[C@H]1C=C(CF)C1: 0
CP(C)[C@H]1[C@H]2[C@H](CF)[C@H]21: 73

C6H8S (±0.7 kJ/mol)

C#CCC/C=C\S: 0
C#CCC/C=C/S: 1

C15H22NO2PS2 (±1.3 kJ/mol)

C=CC[P@](CNS(=O)(=O)c1ccccc1)[C@@H]1CCCSC1: 0
C=CC[P@](CNS(=O)(=O)c1ccccc1)[C@H]1CCCSC1: 2